Calculated proton affinities (gas phase, 298.15 K, ±0.02 eV):

COc1ccccc1CC(=O)c1cncc2ccccc12

{"ion_formed": "COc1ccccc1CC(=O)c1c[nH+]cc2ccccc12", "atom": "N", "proton_affinity_ev": 9.959}
{"ion_formed": "COc1ccccc1CC(=[OH+])c1cncc2ccccc12", "atom": "O", "proton_affinity_ev": 9.463}

COc1ccccc1NN

{"ion_formed": "COc1ccccc1[NH2+]N", "atom": "N", "proton_affinity_ev": 9.520}
{"ion_formed": "COc1ccccc1N[NH3+]", "atom": "N", "proton_affinity_ev": 9.460}

COc1ccncc1C#Cc1nnncc1S(C)(=O)=O

{"ion_formed": "COc1cc[nH+]cc1C#Cc1nnncc1S(C)(=O)=O", "atom": "N", "proton_affinity_ev": 9.725}
{"ion_formed": "COc1ccncc1C#Cc1nn[nH+]cc1S(C)(=O)=O", "atom": "N", "proton_affinity_ev": 9.267}
{"ion_formed": "COc1ccncc1C#Cc1n[nH+]ncc1S(C)(=O)=O", "atom": "N", "proton_affinity_ev": 9.247}
{"ion_formed": "COc1ccncc1C#Cc1[nH+]nncc1S(C)(=O)=O", "atom": "N", "proton_affinity_ev": 9.212}
{"ion_formed": "COc1ccncc1C#Cc1nnncc1S(C)(=O)=[OH+]", "atom": "O", "proton_affinity_ev": 8.454}
{"ion_formed": "C[OH+]c1ccncc1C#Cc1nnncc1S(C)(=O)=O", "atom": "O", "proton_affinity_ev": 8.436}

COc1ccnnc1NC(=O)c1cc[nH]c1C

{"ion_formed": "COc1ccn[nH+]c1NC(=O)c1cc[nH]c1C", "atom": "N", "proton_affinity_ev": 10.668}
{"ion_formed": "COc1ccnnc1NC(=[OH+])c1cc[nH]c1C", "atom": "O", "proton_affinity_ev": 10.405}
{"ion_formed": "COc1cc[nH+]nc1NC(=O)c1cc[nH]c1C", "atom": "N", "proton_affinity_ev": 10.214}

COc1ccnnn1

{"ion_formed": "COc1cc[nH+]nn1", "atom": "N", "proton_affinity_ev": 9.304}
{"ion_formed": "COc1ccn[nH+]n1", "atom": "N", "proton_affinity_ev": 9.302}
{"ion_formed": "COc1ccnn[nH+]1", "atom": "N", "proton_affinity_ev": 9.082}
{"ion_formed": "C[OH+]c1ccnnn1", "atom": "O", "proton_affinity_ev": 7.282}

COc1ccoc1F

{"ion_formed": "C[OH+]c1ccoc1F", "atom": "O", "proton_affinity_ev": 7.804}

COc1cn[nH]n1

{"ion_formed": "COc1cn[nH][nH+]1", "atom": "N", "proton_affinity_ev": 8.797}
{"ion_formed": "COc1c[nH+][nH]n1", "atom": "N", "proton_affinity_ev": 8.742}
{"ion_formed": "C[OH+]c1cn[nH]n1", "atom": "O", "proton_affinity_ev": 7.623}

COc1cnc(CN)o1

{"ion_formed": "COc1c[nH+]c(CN)o1", "atom": "N", "proton_affinity_ev": 9.807}
{"ion_formed": "C[OH+]c1cnc(CN)o1", "atom": "O", "proton_affinity_ev": 7.564}